## Isomers (calculated, isolated molecules, 298.15 K)

### C5H8FNO3 (±0.009 eV)

isomer: enthalpy above the lowest of these (eV)
O=C(CCO)O/N=C\CF: 0.000
O=C(CCO)O/N=C/CF: 0.014

### C10H17NO (±0.01 eV)

CC(=O)N/C=C\[C@@H]1C[C@H]1C(C)C: 0.000
CC(=O)N/C=C\[C@@H]1C[C@@H]1C(C)C: 0.046
CC(=O)N/C=C/[C@@H]1C[C@H]1C(C)C: 0.067
CC(=O)N/C=C/[C@@H]1C[C@@H]1C(C)C: 0.080

### C20H22N2 (±0.04 eV)

CC(C)(C)c1nc(CNc2ccccc2)cc2ccccc12: 0.000
C=Cc1cc(C#N)cc(C(C)(C)[C@@H](N)Cc2ccccc2)c1: 0.739
C(#C[C@@H]1CCC[C@@H]1CNCc1ccccn1)c1ccccc1: 2.040

### C13H14O3 (±0.011 eV)

COc1ccc(/C=C/[C@@H](C=O)C(C)=O)cc1: 0.000
COc1ccc(/C=C\[C@@H](C=O)C(C)=O)cc1: 0.029

### C4H8OS (±0.013 eV)

O[C@@H]1CCCS1: 0.000
C1COCSC1: 0.493
S[C@@H]1CCOC1: 0.560
CCO[C@@H]1CS1: 1.023
CO[C@@H]1CCS1: 1.118
CSC1COC1: 1.457

### C6H7F3N4O (±0.01 eV)

N#C[C@@H]([C@H]1CN1)N(C(N)=O)C(F)(F)F: 0.000
N#C[C@@H]([C@@H]1CN1)N(C(N)=O)C(F)(F)F: 0.015